Geometry (computed, isolated molecules, Å, at the energy minimum)

C1CNC[C@@H](CO[C@@H]2CCC[C@@H]3[C@H]2C[C@H]2CNC[C@@H]23)C1, C17H30N2O:

50
C1CNC[C@@H](CO[C@@H]2CCC[C@@H]3[C@H]2C[C@H]2CNC[C@@H]23)C1
C -1.68 -1.07 1.01
H 0.27 -3.55 -2.06
C 1.07 -1.74 -0.21
H -3.19 1.58 0.67
H 0.17 -0.01 1.36
C -1.12 1.16 0.07
H -2.86 1.42 3.11
H 1.04 4.91 1.39
C 0.85 -2.72 -2.51
H 0.10 2.74 1.98
H 3.57 -2.88 -0.39
C 3.52 -3.81 -2.35
H -2.40 -1.13 0.19
C -1.81 3.20 1.13
C -2.35 -0.50 2.27
C -2.05 4.18 2.27
H 0.96 -3.42 -4.42
C -0.55 -0.17 0.54
H -3.02 4.68 2.21
C -0.29 3.19 1.06
H 1.94 -5.13 -2.95
H 2.31 -4.09 -0.59
H 4.19 -4.63 -2.09
H 0.97 1.82 -0.13
C 0.02 4.67 1.10
H -2.16 3.67 0.20
H -1.60 0.95 -0.89
C 2.49 -4.27 -3.36
H 0.55 -2.59 0.23
H -1.98 3.68 3.24
C -2.12 1.01 2.43
C -2.18 1.72 1.08
H 2.98 -4.60 -4.28
H -0.17 5.11 0.11
N 1.60 -3.16 -3.68
H -3.42 -0.71 2.24
H -1.14 1.18 2.89
H -1.29 6.07 1.89
H 0.15 -1.95 -2.80
C -0.03 2.26 -0.11
H 1.78 -1.36 0.53
H 2.33 -1.33 -1.88
H -1.32 -2.08 1.19
C 1.81 -2.19 -1.45
H 4.13 -3.02 -2.80
H -1.97 -1.01 3.16
O 0.16 -0.72 -0.57
C 2.83 -3.27 -1.10
H -0.18 2.79 -1.05
N -0.94 5.15 2.13

Rotational constants (GHz): 0.790, 0.133, 0.123

C1CNC[C@@H](CO[C@@H]2CCC[C@H]3[C@@H]4CNC[C@H]4C[C@@H]32)C1, C17H30N2O:

50
C1CNC[C@@H](CO[C@@H]2CCC[C@H]3[C@@H]4CNC[C@H]4C[C@@H]32)C1
C 1.00 -4.55 0.99
H 1.49 -4.67 3.00
C -2.60 0.19 -0.72
C -1.18 -1.63 1.06
N 0.66 -4.63 2.44
H 0.45 -5.32 0.44
C 0.11 1.35 -1.75
H 0.72 3.86 -2.53
C 0.72 2.94 0.09
H -0.20 3.48 -0.13
H 0.49 2.19 0.85
H -2.58 -0.95 2.58
H -1.30 -0.61 -2.26
C 0.52 -3.16 0.60
C -1.29 -0.47 -1.17
H -0.22 -3.54 -1.43
C 2.11 4.87 -0.35
H 1.26 -2.44 0.97
H 0.43 -2.64 3.26
H -0.41 -0.91 1.34
H 2.06 -4.72 0.84
C -0.71 -3.01 1.48
O -0.16 0.32 -0.82
C 0.07 -2.70 -0.79
H 0.42 0.91 -2.71
N 1.68 3.89 0.64
H 2.00 2.80 -3.12
H -1.46 -3.75 1.16
C -2.53 -1.07 1.49
C 1.61 3.29 -2.23
H -2.06 -2.37 -0.73
C 1.19 2.25 -1.20
H 2.89 5.03 -2.36
H -1.98 0.98 1.17
H -3.32 -1.77 1.20
H -0.93 -3.74 3.54
C 2.64 4.25 -1.64
H -0.79 1.94 -1.94
C -1.16 -1.81 -0.47
C -0.16 -3.44 2.82
H 3.56 3.70 -1.42
H -2.69 1.18 -1.16
H 2.49 3.39 0.99
H -3.43 -0.41 -1.13
H 0.85 -2.14 -1.31
H 1.24 5.50 -0.59
C -2.73 0.28 0.80
H 2.85 5.52 0.10
H 2.06 1.62 -0.95
H -3.70 0.70 1.06

Rotational constants (GHz): 0.581, 0.162, 0.151

O=C(OCF)[C@@H](O)Br, C3H4BrFO3:

12
O=C(OCF)[C@@H](O)Br
F 0.23 2.72 -0.55
C 0.24 -0.14 0.18
H 1.65 -1.77 1.04
O 0.77 0.22 1.19
H -0.85 1.95 0.94
O -0.56 0.61 -0.59
Br -1.28 -2.47 0.18
C -0.79 1.92 -0.14
O 1.51 -2.14 0.16
H 0.40 -1.59 -1.43
C 0.40 -1.54 -0.35
H -1.71 2.25 -0.63

Rotational constants (GHz): 2.734, 0.708, 0.610

NC[C@@]1(C(=O)Oc2cnoc2)NCCC[C@H]1NO, C10H16N4O4:

34
NC[C@@]1(C(=O)Oc2cnoc2)NCCC[C@H]1NO
H -2.22 -0.76 0.80
C 1.64 2.20 0.74
C 2.17 0.77 0.71
H 1.35 -1.23 4.13
H 0.41 0.79 2.94
N -2.16 -0.51 -4.86
H 0.35 -1.96 -3.45
O 0.68 -1.41 -1.16
C -2.23 0.02 -3.67
O -1.07 -1.37 -4.82
C 0.26 2.26 0.11
H 1.55 -1.22 1.25
O -1.08 -0.05 -1.53
H -0.30 -2.56 2.06
H -1.43 -0.56 2.36
N -0.62 1.31 0.79
C 1.18 -0.20 1.36
H -0.17 3.25 0.22
O 0.65 -1.07 3.50
N -1.07 -2.37 1.43
H 2.32 2.86 0.20
H -3.01 0.73 -3.44
N 1.14 0.10 2.79
H -1.57 1.41 0.47
H 0.34 2.05 -0.96
H 2.33 0.46 -0.33
H -0.85 -2.77 0.53
C -0.09 -0.58 -0.75
C -0.51 -1.34 -3.60
C -1.20 -0.47 -2.83
H 1.59 2.56 1.77
H 3.12 0.70 1.23
C -0.20 -0.08 0.68
C -1.29 -0.95 1.35

Rotational constants (GHz): 0.836, 0.255, 0.230

Nc1cnc(CO)nc1, C5H7N3O:

16
Nc1cnc(CO)nc1
H 2.87 -0.66 -1.92
H -0.54 -0.32 2.87
N 0.35 -0.23 1.07
N 2.10 -0.06 -2.15
O -1.48 -0.14 2.97
C 1.08 -0.04 -1.19
H 1.78 -0.22 -3.09
N -1.19 0.43 -0.61
H -2.30 1.27 1.71
C -0.86 0.14 0.65
C -0.22 0.34 -1.51
C -1.94 0.24 1.70
C 1.32 -0.31 0.15
H -0.49 0.58 -2.54
H 2.30 -0.61 0.49
H -2.77 -0.40 1.39

Rotational constants (GHz): 4.932, 1.037, 0.862

O=C[C@@H](Cl)CCCc1ccccc1, C11H13ClO:

26
O=C[C@@H](Cl)CCCc1ccccc1
H -0.94 -0.92 1.34
H 0.04 2.31 -1.37
H 1.13 0.39 0.69
C -0.94 0.44 -1.05
C 0.58 0.59 1.61
Cl 2.90 0.56 3.02
C -1.56 0.84 0.27
C -1.15 -0.84 -1.56
H -0.73 -2.23 -3.14
C -0.88 0.16 1.46
H 1.10 1.62 -3.48
O 0.76 -2.44 3.01
H 2.20 -1.82 1.73
C -0.13 1.32 -1.75
H 0.63 1.67 1.78
H 0.73 -0.66 -4.38
H -1.50 1.92 0.39
H -2.62 0.57 0.27
H -1.79 -1.53 -1.03
C 1.43 -1.59 2.48
H -1.42 0.41 2.38
C 0.26 -0.35 -3.45
C -0.56 -1.24 -2.75
C 0.47 0.93 -2.95
C 1.26 -0.11 2.77
H 0.72 0.01 3.70

Rotational constants (GHz): 1.102, 0.336, 0.320